**Conformers, calculated (gas phase, atoms numbered as in the SMILES, hydrogens last, from a machine-learned potential, ±0.004 eV)**

C(=C\C1CCOCC1)/CS[C@@H]1SCCc2cnccc21:

conformer: shape | ΔE (eV)
1: C1-C2-C3-C4 122°; C2-C1-C9-S10 111°; C1-C9-S10-C11 -62°; C9-S10-C11-S12 -57°; C2 on C3 equatorial | 0.000
2: C1-C2-C3-C4 1°; C2-C1-C9-S10 121°; C1-C9-S10-C11 -50°; C9-S10-C11-S12 91°; C2 on C3 equatorial | 0.059
3: C1-C2-C3-C4 124°; C2-C1-C9-S10 14°; C1-C9-S10-C11 66°; C9-S10-C11-S12 179°; C2 on C3 equatorial | 0.065
4: C1-C2-C3-C4 -1°; C2-C1-C9-S10 102°; C1-C9-S10-C11 60°; C9-S10-C11-S12 59°; C2 on C3 equatorial | 0.086
5: C1-C2-C3-C4 3°; C2-C1-C9-S10 113°; C1-C9-S10-C11 169°; C9-S10-C11-S12 72°; C2 on C3 equatorial | 0.118

C(=C/C1CCOCC1)/c1ccccc1:

1: C1-C2-C3-C4 128°; C2-C1-C9-C10 42°; C2 on C3 equatorial | 0.000
2: C1-C2-C3-C4 -105°; C2-C1-C9-C10 -144°; C2 on C3 axial | 0.084
3: C1-C2-C3-C4 -179°; C2-C1-C9-C10 43°; C2 on C3 axial | 0.131
4: C1-C2-C3-C4 -114°; C2-C1-C9-C10 86°; C2 on C3 equatorial | 0.181